Computed conformers of CN(C)c1nc(C(N)=O)c(NO)c2ccccc12 (isolated molecules, atoms numbered as in the SMILES, hydrogens last, ±0.4 kJ/mol)

conformer: shape | relative energy (kJ/mol)
1: C1-N2-C4-N5 -13°; N5-C6-C7-N8 -1°; C6-C7-N8-H25 -1°; C6-C10-N11-O12 -121°; C10-N11-O12-H28 -138°; hydrogen bond N11-H···O9 1.85 Å | 0.0
2: C1-N2-C4-N5 -113°; N5-C6-C7-N8 -7°; C6-C7-N8-H25 177°; C6-C10-N11-O12 -118°; C10-N11-O12-H28 -138°; hydrogen bond N11-H···O9 1.84 Å | 1.1
3: C1-N2-C4-N5 -117°; N5-C6-C7-N8 -2°; C6-C7-N8-H25 179°; C6-C10-N11-O12 123°; C10-N11-O12-H28 -63°; hydrogen bond N11-H···O9 1.87 Å | 3.1
4: C1-N2-C4-N5 -14°; N5-C6-C7-N8 -4°; C6-C7-N8-H25 1°; C6-C10-N11-O12 -46°; C10-N11-O12-H28 81°; hydrogen bond O12-H···O9 1.68 Å | 6.3